# Conformers (calculated, gas phase, atoms numbered as in the SMILES, hydrogens last, machine-learned potential, ±0.4 kJ/mol)

## CP(C)OC/C=C\c1[nH]c(/C(N)=N/O)cc1C=O

conformer	shape	energy above the lowest (kJ/mol)
1	C1-P2-O4-C5 -149°; P2-O4-C5-C6 -65°; O4-C5-C6-C7 -62°; C6-C7-C8-N9 16°; N9-C10-C11-N12 179°; hydrogen bond N9-H···O4 1.86 Å	0.0
2	C1-P2-O4-C5 -178°; P2-O4-C5-C6 -154°; O4-C5-C6-C7 -73°; C6-C7-C8-N9 26°; N9-C10-C11-N12 173°; hydrogen bond N9-H···O4 1.88 Å	0.8
3	C1-P2-O4-C5 180°; P2-O4-C5-C6 -156°; O4-C5-C6-C7 -71°; C6-C7-C8-N9 23°; N9-C10-C11-N12 -174°; hydrogen bond N9-H···O4 1.88 Å	2.3
4	C1-P2-O4-C5 -44°; P2-O4-C5-C6 -168°; O4-C5-C6-C7 -77°; C6-C7-C8-N9 26°; N9-C10-C11-N12 171°; hydrogen bond N9-H···O4 1.92 Å	4.6

## CP(C)OC/C=C\c1[nH]c(/C(N)=N\O)cc1C=O

conformer	shape	energy above the lowest (kJ/mol)
1	C1-P2-O4-C5 111°; P2-O4-C5-C6 -63°; O4-C5-C6-C7 -63°; C6-C7-C8-N9 15°; N9-C10-C11-N12 -167°; hydrogen bond N9-H···O4 1.90 Å; hydrogen bond N9-H···O14 2.08 Å	0.0
2	C1-P2-O4-C5 -111°; P2-O4-C5-C6 67°; O4-C5-C6-C7 66°; C6-C7-C8-N9 -19°; N9-C10-C11-N12 -171°; hydrogen bond N9-H···O4 1.91 Å; hydrogen bond N9-H···O14 2.07 Å	1.7
3	C1-P2-O4-C5 -38°; P2-O4-C5-C6 -165°; O4-C5-C6-C7 -79°; C6-C7-C8-N9 31°; N9-C10-C11-N12 173°; hydrogen bond N9-H···O4 2.01 Å; hydrogen bond N9-H···O14 2.06 Å	5.3
4	C1-P2-O4-C5 -111°; P2-O4-C5-C6 66°; O4-C5-C6-C7 65°; C6-C7-C8-N9 -17°; N9-C10-C11-N12 -14°; hydrogen bond N9-H···O4 1.88 Å	9.6

## O=C(CCc1ccccc1)C[C@H](O)C1CC1

conformer	shape	energy above the lowest (kJ/mol)
1	O1-C2-C3-C4 -72°; C2-C3-C4-C5 -58°; C3-C4-C5-C6 -80°; O1-C2-C11-C12 14°; C2-C11-C12-O13 -63°; hydrogen bond O13-H···O1 2.07 Å	0.0
2	O1-C2-C3-C4 8°; C2-C3-C4-C5 75°; C3-C4-C5-C6 -103°; O1-C2-C11-C12 -59°; C2-C11-C12-O13 64°; hydrogen bond O13-H···O1 2.00 Å	3.0

## CC(=O)COC(=O)c1cccc(C(C)(C)C)c1

conformer	shape	energy above the lowest (kJ/mol)
1	C1-C2-C4-O5 -2°; C2-C4-O5-C6 -80°; C4-O5-C6-O7 2°; O5-C6-C8-C9 1°; C11-C12-C13-C14 -120°	0.0
2	C1-C2-C4-O5 -171°; C2-C4-O5-C6 71°; C4-O5-C6-O7 5°; O5-C6-C8-C9 0°; C11-C12-C13-C14 179°	0.6
3	C1-C2-C4-O5 171°; C2-C4-O5-C6 -73°; C4-O5-C6-O7 -6°; O5-C6-C8-C9 174°; C11-C12-C13-C14 -61°	0.9
4	C1-C2-C4-O5 170°; C2-C4-O5-C6 -72°; C4-O5-C6-O7 -6°; O5-C6-C8-C9 174°; C11-C12-C13-C14 0°	0.9